Proton affinities of CCc1nccc([N+](=O)[O-])n1 (calculated, gas phase, 298.15 K, from a machine-learned potential, ±2 kJ/mol)

ion formed                    atom  proton affinity (kJ/mol)
CCc1nc([N+](=O)[O-])cc[nH+]1  N     863
CCc1nccc([N+](=O)[O-])[nH+]1  N     862